Computed reaction enthalpies from bond strengths (isolated molecules, 298.15 K, bond dissociation enthalpies in kJ/mol, machine-learned potential, ±2 kJ/mol)

CC1CCOCN1 + ClCl -> ClC1CCOCN1 + CCl
Broken: C-C in CC1CCOCN1 363.7, Cl-Cl in ClCl 242.0
Formed: C-Cl in ClC1CCOCN1 341.0, C-Cl in CCl 349.7
ΔH = 605.7 - 690.7 = -85.0 kJ/mol

CC1CCSC1Cl + O -> CC1CCSC1O + Cl
Broken: C-Cl in CC1CCSC1Cl 318.6, O-H in O 496.4
Formed: C-O in CC1CCSC1O 373.4, Cl-H in Cl 431.1
ΔH = 815.0 - 804.5 = 10.5 kJ/mol